Conformers (computed, gas phase, atoms numbered as in the SMILES, hydrogens last, ±0.1 kcal/mol)

CC(C)(C)[C@@H]1CCC[C@@H]1O

conformer,shape,ΔE (kcal/mol)
1,C1-C2-C5-C6 47°; C8-C9-O10-H28 57°,0.00
2,C1-C2-C5-C6 173°; C8-C9-O10-H28 -56°,0.90

CS[C@@H]1CN(Br)CCO1

conformer,shape,ΔE (kcal/mol)
1,C1-S2-C3-C4 -173°; S2 on C3 equatorial; Br6 on N5 axial,0.00
2,C1-S2-C3-C4 63°; S2 on C3 equatorial; Br6 on N5 axial,0.61
3,C1-S2-C3-C4 -78°; S2 on C3 equatorial; Br6 on N5 axial,2.31
4,C1-S2-C3-C4 -172°,6.37
5,C1-S2-C3-C4 -173°,6.64

C=C[C@@H](OC/C=C/CCO)c1ccncc1

conformer,shape,ΔE (kcal/mol)
1,C1-C2-C3-O4 122°; C2-C3-O4-C5 -71°; C3-O4-C5-C6 -180°; O4-C5-C6-C7 1°; C6-C7-C8-C9 107°,0.00
2,C1-C2-C3-O4 -2°; C2-C3-O4-C5 -172°; C3-O4-C5-C6 172°; O4-C5-C6-C7 -6°; C6-C7-C8-C9 -108°,0.13
3,C1-C2-C3-O4 127°; C2-C3-O4-C5 -148°; C3-O4-C5-C6 -71°; O4-C5-C6-C7 120°; C6-C7-C8-C9 82°,0.61
4,C1-C2-C3-O4 127°; C2-C3-O4-C5 -154°; C3-O4-C5-C6 -67°; O4-C5-C6-C7 115°; C6-C7-C8-C9 -9°,0.62
5,C1-C2-C3-O4 2°; C2-C3-O4-C5 -163°; C3-O4-C5-C6 79°; O4-C5-C6-C7 9°; C6-C7-C8-C9 115°,1.41

C=C[C@@H](OC/C=C\CCO)c1ccncc1

conformer,shape,ΔE (kcal/mol)
1,C1-C2-C3-O4 -133°; C2-C3-O4-C5 -170°; C3-O4-C5-C6 172°; O4-C5-C6-C7 88°; C6-C7-C8-C9 -99°; hydrogen bond O10-H···O4 2.11 Å,0.00
2,C1-C2-C3-O4 113°; C2-C3-O4-C5 -170°; C3-O4-C5-C6 169°; O4-C5-C6-C7 -99°; C6-C7-C8-C9 86°; hydrogen bond O10-H···O4 2.04 Å,0.53
3,C1-C2-C3-O4 -1°; C2-C3-O4-C5 -170°; C3-O4-C5-C6 -143°; O4-C5-C6-C7 113°; C6-C7-C8-C9 -134°; hydrogen bond O10-H···N14 2.18 Å,1.50
4,C1-C2-C3-O4 0°; C2-C3-O4-C5 -172°; C3-O4-C5-C6 66°; O4-C5-C6-C7 -119°; C6-C7-C8-C9 -118°,2.93

FC(F)c1nccc2c1CCCC2

conformer,shape,ΔE (kcal/mol)
1,F1-C2-C4-N5 -127°,0.00
2,F1-C2-C4-N5 -118°,2.38
3,F1-C2-C4-N5 118°,3.32
4,F1-C2-C4-N5 5°,6.01

CCc1cc(CCO)on1

conformer,shape,ΔE (kcal/mol)
1,C1-C2-C3-C4 66°; C4-C5-C6-C7 125°; C5-C6-C7-O8 72°; C6-C7-O8-H21 -57°,0.00
2,C1-C2-C3-C4 -66°; C4-C5-C6-C7 116°; C5-C6-C7-O8 71°; C6-C7-O8-H21 -55°,0.01
3,C1-C2-C3-C4 64°; C4-C5-C6-C7 116°; C5-C6-C7-O8 -180°; C6-C7-O8-H21 -177°,1.12
4,C1-C2-C3-C4 61°; C4-C5-C6-C7 -118°; C5-C6-C7-O8 179°; C6-C7-O8-H21 176°,1.13
5,C1-C2-C3-C4 66°; C4-C5-C6-C7 113°; C5-C6-C7-O8 -178°; C6-C7-O8-H21 -71°,1.33